Geometry and vibrations (computed, isolated molecules, Å, at the energy minimum)

CCOC[C@@H](Oc1nc(NN)nn1C=O)C(C)(C)C, C11H21N5O3:

Vibrational wavenumbers, cm⁻¹: 14, 32, 43, 59, 74, 94, 109, 119, 139, 139, 168, 205, 214, 222, 235, 248, 252, 266, 270, 281, 300, 306, 323, 340, 374, 396, 425, 459, 466, 495, 519, 558, 575, 638, 710, 749, 771, 787, 823, 824, 865, 895, 929, 953, 956, 965, 976, 982, 1014, 1024, 1037, 1061, 1076, 1083, 1114, 1153, 1161, 1178, 1191, 1220, 1244, 1265, 1306, 1311, 1324, 1344, 1352, 1362, 1369, 1382, 1404, 1405, 1406, 1417, 1428, 1435, 1442, 1461, 1488, 1491, 1492, 1494, 1497, 1506, 1514, 1516, 1523, 1526, 1529, 1625, 1640, 1709, 1796, 2998, 3024, 3031, 3033, 3039, 3046, 3047, 3050, 3088, 3105, 3106, 3110, 3115, 3117, 3122, 3124, 3126, 3134, 3458, 3552, 3616
Zero-point energy: 212.9 kcal/mol
Entropy at 298.15 K (vibrations below 60 cm^-1 counted as 60): 621.2 J/(mol K)
Rotational constants (GHz): 0.495, 0.257, 0.225

40
CCOC[C@@H](Oc1nc(NN)nn1C=O)C(C)(C)C
H 0.54 1.23 4.07
C 1.31 2.72 1.90
O 3.99 -1.67 -1.68
H -2.56 1.31 -1.97
H 3.25 -0.05 -0.69
N -0.20 -1.70 -0.05
H -1.32 2.46 -0.35
H -1.59 -3.65 -0.88
H -1.50 0.19 -3.94
H -0.93 0.29 0.87
N -0.28 -4.91 -1.78
N -0.62 -3.91 -0.84
C -1.78 -0.38 -3.06
C -1.14 2.53 2.39
C 0.42 0.73 3.11
H -1.35 3.33 1.69
H -2.76 -0.83 -3.23
H -2.00 1.87 2.43
H -1.05 -1.18 -2.91
N 1.45 -2.85 -1.16
H 0.33 -5.56 -1.31
C 0.87 -0.96 -0.11
H 1.11 3.53 1.20
H 0.42 2.54 -0.69
C -0.41 1.87 -0.51
C -0.13 1.01 0.71
H -1.01 2.97 3.38
N 1.89 -1.59 -0.76
H 1.33 0.17 2.90
C 3.15 -1.07 -1.07
H -0.40 0.01 3.20
C 0.13 1.76 2.02
H 1.51 3.17 2.87
O -0.54 1.08 -1.68
H 0.28 -4.48 -2.52
H 2.21 2.20 1.58
H -2.10 -0.07 -0.96
C 0.22 -2.84 -0.71
O 1.07 0.24 0.39
C -1.83 0.51 -1.84

OCC(O)(O)CF, C3H7FO3:

Vibrational wavenumbers, cm⁻¹: 101, 134, 181, 272, 347, 374, 400, 417, 453, 499, 566, 695, 842, 937, 988, 1008, 1098, 1101, 1148, 1198, 1250, 1307, 1354, 1369, 1402, 1432, 1488, 1500, 1507, 3051, 3075, 3127, 3142, 3775, 3814, 3816
Zero-point energy: 70.3 kcal/mol
Entropy at 298.15 K (vibrations below 60 cm^-1 counted as 60): 355.6 J/(mol K)
Rotational constants (GHz): 5.092, 1.696, 1.693

14
OCC(O)(O)CF
C -0.25 -0.05 0.12
C 1.23 0.22 -0.07
C -0.82 -0.90 -1.00
O -0.86 1.22 0.13
H -1.80 1.08 0.27
H -0.49 -1.93 -0.91
H 1.77 -0.72 -0.12
O 1.73 0.91 1.06
H 0.07 -0.30 1.98
H 1.27 1.76 1.08
O -0.48 -0.73 1.32
H -0.55 -0.48 -1.96
F -2.21 -0.88 -0.91
H 1.39 0.78 -0.99

COCSCCN, C4H11NOS:

Vibrational wavenumbers, cm⁻¹: 62, 66, 138, 168, 204, 229, 302, 377, 385, 451, 471, 659, 734, 824, 893, 927, 940, 968, 1045, 1129, 1132, 1173, 1185, 1212, 1221, 1314, 1320, 1344, 1357, 1431, 1449, 1462, 1478, 1498, 1507, 1521, 1681, 2988, 3010, 3029, 3049, 3063, 3080, 3110, 3131, 3150, 3487, 3586
Zero-point energy: 98.6 kcal/mol
Entropy at 298.15 K (vibrations below 60 cm^-1 counted as 60): 391.5 J/(mol K)
Rotational constants (GHz): 2.782, 1.609, 1.183

18
COCSCCN
H 1.27 2.38 2.02
N -1.16 -1.56 0.19
H 0.01 2.62 0.08
H 0.23 -0.80 -2.80
H -0.74 -0.90 0.83
C 1.15 1.30 1.92
H -0.71 -2.59 -1.55
C -0.29 -1.78 -0.96
H 1.97 0.89 1.33
C -0.25 1.56 0.05
O -0.10 1.00 1.34
S 0.78 0.83 -1.24
H 1.15 0.85 2.91
C -0.23 -0.55 -1.84
H 0.74 -2.07 -0.70
H -1.24 -0.18 -2.04
H -1.30 -2.43 0.69
H -1.29 1.44 -0.22

O=S(=O)(Nc1cn[nH]n1)[C@@H]1OCS[C@@H]2NCCC[C@@H]12, C9H15N5O3S2:

Vibrational wavenumbers, cm⁻¹: 23, 28, 37, 67, 116, 119, 148, 153, 200, 224, 256, 297, 312, 323, 343, 353, 360, 374, 392, 435, 456, 484, 495, 535, 539, 572, 590, 661, 707, 719, 742, 782, 786, 797, 844, 861, 870, 894, 920, 944, 953, 982, 991, 1010, 1017, 1033, 1088, 1103, 1108, 1132, 1135, 1158, 1172, 1195, 1201, 1209, 1226, 1247, 1255, 1266, 1277, 1311, 1325, 1328, 1336, 1338, 1364, 1372, 1378, 1388, 1397, 1414, 1431, 1474, 1480, 1485, 1491, 1493, 1512, 1518, 1582, 2902, 2946, 2991, 3017, 3021, 3049, 3073, 3094, 3100, 3113, 3148, 3302, 3520, 3564, 3687
Zero-point energy: 169.3 kcal/mol
Entropy at 298.15 K (vibrations below 60 cm^-1 counted as 60): 548.0 J/(mol K)
Rotational constants (GHz): 0.556, 0.218, 0.189

34
O=S(=O)(Nc1cn[nH]n1)[C@@H]1OCS[C@@H]2NCCC[C@@H]12
H -1.13 1.48 -1.09
C 3.08 0.33 1.64
H -1.12 -1.55 -1.21
O 1.36 0.55 -1.13
O 0.31 1.10 2.38
H -3.56 -1.64 -0.65
H 5.22 -1.81 1.43
S -0.21 -0.38 -3.09
H 2.14 -0.31 -2.78
H -4.22 0.28 0.74
C -1.04 0.51 -0.61
C -3.49 0.42 -0.06
H -2.81 -1.12 -2.92
S 0.82 1.58 1.14
O 0.50 2.88 0.64
H 1.39 -1.45 -1.63
H -3.67 1.40 -0.51
C 0.39 0.36 -0.12
C -1.32 -0.57 -1.67
H -4.65 -0.59 -1.57
C 2.81 -0.48 2.76
N 3.70 -1.48 2.75
N 4.44 -1.23 1.68
H 0.54 -0.62 0.37
H 2.89 1.93 0.41
C 1.30 -0.47 -2.11
C -3.66 -0.65 -1.12
N 4.11 -0.16 0.97
H -1.92 -0.56 1.05
N -2.67 -0.45 -2.17
H -1.94 1.18 1.24
H 2.06 -0.39 3.51
C -2.08 0.39 0.51
N 2.46 1.52 1.23

O=S(=O)(Nc1cn[nH]n1)[C@@H]1OCS[C@H]2NCCC[C@@H]21, C9H15N5O3S2:

Vibrational wavenumbers, cm⁻¹: 22, 35, 42, 74, 97, 129, 153, 176, 208, 223, 255, 288, 318, 321, 335, 352, 358, 376, 387, 440, 451, 488, 500, 527, 541, 576, 591, 705, 712, 716, 734, 756, 770, 802, 826, 868, 869, 881, 906, 927, 935, 965, 992, 995, 1017, 1032, 1034, 1087, 1118, 1136, 1147, 1158, 1163, 1192, 1198, 1211, 1245, 1248, 1256, 1272, 1295, 1316, 1322, 1327, 1345, 1358, 1367, 1375, 1376, 1388, 1392, 1405, 1419, 1470, 1484, 1486, 1489, 1500, 1503, 1519, 1583, 3007, 3023, 3038, 3045, 3062, 3064, 3072, 3081, 3094, 3101, 3149, 3301, 3482, 3574, 3687
Zero-point energy: 169.6 kcal/mol
Entropy at 298.15 K (vibrations below 60 cm^-1 counted as 60): 546.5 J/(mol K)
Rotational constants (GHz): 0.644, 0.210, 0.186

34
O=S(=O)(Nc1cn[nH]n1)[C@@H]1OCS[C@H]2NCCC[C@@H]21
O 1.92 1.38 0.23
N 0.13 2.47 1.50
C -0.07 -0.67 -2.00
N -1.65 2.73 3.03
H 1.87 -0.17 2.01
H 1.66 -3.40 -3.23
H -0.63 -2.60 -2.80
C -1.20 2.79 1.78
C 0.04 -1.12 -0.54
C -0.32 -0.03 0.47
O -0.13 2.18 -0.94
O -0.18 -0.40 1.82
H -1.38 0.23 0.35
H 1.02 -1.13 3.25
S 1.54 -2.45 1.36
H -3.51 3.22 3.70
N 1.64 -2.90 -1.21
H 0.67 0.10 -2.21
H 2.21 -1.05 -0.47
H 0.97 -3.63 -1.00
H 0.14 -1.53 -3.97
H -1.05 -0.22 -2.17
H -2.22 3.41 -0.12
N -3.31 3.45 1.69
N -2.90 3.14 2.90
H -0.70 -1.91 -0.36
C -2.22 3.24 0.93
C 1.51 -2.51 -2.61
C 1.41 -1.78 -0.32
H 2.31 -1.81 -2.84
H 0.66 2.20 2.32
S 0.51 1.57 0.18
C 0.16 -1.86 -2.93
C 1.09 -0.92 2.19

O=S(=O)(Nc1cn[nH]n1)[C@@H]1OCS[C@H]2NCCC[C@H]21, C9H15N5O3S2:

Vibrational wavenumbers, cm⁻¹: 26, 32, 38, 74, 96, 136, 142, 180, 198, 221, 246, 282, 283, 307, 318, 353, 379, 386, 424, 445, 479, 501, 502, 522, 559, 574, 638, 706, 715, 716, 734, 754, 767, 784, 808, 820, 869, 883, 897, 921, 933, 954, 983, 992, 1017, 1033, 1036, 1082, 1106, 1126, 1158, 1162, 1188, 1199, 1203, 1213, 1233, 1248, 1270, 1284, 1294, 1307, 1321, 1324, 1352, 1353, 1360, 1376, 1386, 1389, 1403, 1417, 1427, 1471, 1486, 1490, 1495, 1500, 1515, 1518, 1582, 2980, 3038, 3040, 3043, 3062, 3079, 3085, 3086, 3093, 3099, 3155, 3302, 3547, 3573, 3686
Zero-point energy: 169.8 kcal/mol
Entropy at 298.15 K (vibrations below 60 cm^-1 counted as 60): 547.3 J/(mol K)
Rotational constants (GHz): 0.644, 0.199, 0.190

34
O=S(=O)(Nc1cn[nH]n1)[C@@H]1OCS[C@H]2NCCC[C@H]21
S 1.12 1.82 -2.14
C -0.33 2.00 -1.01
H 2.16 -4.93 2.43
O 1.60 -0.22 -0.44
N 1.71 -4.04 2.59
H -2.84 2.48 -3.17
H 0.00 2.63 -0.18
C -0.76 0.63 -0.48
H -0.61 -0.48 -2.32
S 0.59 0.41 1.92
C -2.01 1.90 -2.77
C -2.51 0.55 -2.28
H -0.66 -2.24 3.49
H -2.90 -0.03 -3.11
H -1.52 0.81 0.27
H -1.28 1.74 -3.58
C 2.15 1.01 -0.91
O 1.21 1.69 1.95
H -3.32 0.71 -1.57
C 0.27 -2.65 3.13
N -1.45 2.64 -1.65
C -1.38 -0.22 -1.59
H -1.76 -1.15 -1.16
H -1.21 3.58 -1.91
O -0.65 0.15 2.60
N 0.49 -3.96 3.07
H 2.64 -0.43 2.22
N 1.70 -0.63 2.55
N 2.32 -2.90 2.31
H 0.04 -1.18 0.34
H 3.09 0.75 -1.37
H 2.31 1.69 -0.07
C 0.37 -0.15 0.21
C 1.41 -1.99 2.65